## Bonds broken and formed, computed (isolated molecules, 298.15 K, bond dissociation enthalpies in kcal/mol, ±0.6 kcal/mol)

C#Cc1cccc(C(=O)OCC(=O)O)c1 + methane (C) -> C#Cc1cccc(C(=O)OCC)c1 + formic acid (O=CO): ΔH 5.3 kcal/mol
  broken: C-C in C#Cc1cccc(C(=O)OCC(=O)O)c1 89.3, C-H in methane (C) 104.7
  formed: C-C in C#Cc1cccc(C(=O)OCC)c1 90.3, C-H in formic acid (O=CO) 98.4